Vibrations (computed, gas phase, harmonic)

C[SiH2]C(C)C, C4H12Si

Vibrational wavenumbers, cm⁻¹: 62, 141, 158, 220, 226, 274, 290, 370, 501, 606, 689, 719, 748, 890, 906, 915, 928, 968, 990, 1030, 1110, 1194, 1277, 1292, 1328, 1403, 1422, 1467, 1469, 1495, 1504, 1513, 1515, 2214, 2221, 3010, 3020, 3021, 3036, 3087, 3089, 3102, 3104, 3120, 3124
Zero-point energy: 387.4 kJ/mol
Entropy at 298.15 K (vibrations below 60 cm^-1 counted as 60): 364.1 J/(mol K)
Rotational constants (GHz): 5.945, 2.434, 1.917

C[SiH2][C@H]1CO1, C3H8OSi

Vibrational wavenumbers, cm⁻¹: 79, 135, 176, 234, 335, 503, 612, 691, 698, 767, 822, 889, 908, 922, 973, 982, 1095, 1166, 1178, 1263, 1291, 1356, 1467, 1471, 1529, 2236, 2248, 3040, 3107, 3111, 3126, 3129, 3200
Zero-point energy: 267.6 kJ/mol
Entropy at 298.15 K (vibrations below 60 cm^-1 counted as 60): 338.8 J/(mol K)
Rotational constants (GHz): 7.022, 2.765, 2.375

C[SiH2]CC(C)=O, C4H10OSi

Vibrational wavenumbers, cm⁻¹: 41, 82, 126, 134, 165, 220, 379, 473, 515, 556, 624, 660, 699, 760, 821, 865, 897, 926, 963, 979, 1030, 1130, 1162, 1266, 1299, 1395, 1448, 1463, 1466, 1475, 1487, 1756, 2229, 2242, 3040, 3042, 3055, 3112, 3121, 3126, 3130, 3165
Zero-point energy: 338.1 kJ/mol
Entropy at 298.15 K (vibrations below 60 cm^-1 counted as 60): 383.1 J/(mol K)
Rotational constants (GHz): 4.471, 1.775, 1.511